Geometry and vibrations of O=C1OC[C@H]([C@@H]2CO2)[C@H]1O, C6H8O4, calculated (isolated molecules, Å, at the energy minimum)

18
O=C1OC[C@H]([C@@H]2CO2)[C@H]1O
O 3.2784 0.7394 0.5117
C 2.2097 0.2644 0.2574
O 1.9916 -1.0489 0.0620
C 0.5754 -1.2867 -0.1018
C -0.1171 -0.0527 0.4739
C -1.4858 0.2326 -0.0712
C -2.3294 -0.7914 -0.6838
O -1.6213 0.1557 -1.4913
C 0.9027 1.0218 0.1361
O 0.8566 2.1352 0.9808
H 0.3437 -2.2057 0.4266
H 0.3634 -1.4007 -1.1644
H -0.1717 -0.1288 1.5625
H -1.9733 1.0965 0.3663
H -3.4039 -0.6718 -0.6771
H -1.9681 -1.8100 -0.7580
H 0.7844 1.3094 -0.9171
H 1.7645 2.4417 1.0873

Vibrational wavenumbers, cm⁻¹: 77, 86, 162, 175, 240, 251, 336, 357, 421, 528, 584, 608, 651, 727, 808, 880, 900, 933, 981, 1024, 1058, 1100, 1125, 1139, 1154, 1172, 1184, 1218, 1235, 1265, 1293, 1302, 1357, 1388, 1408, 1439, 1457, 1530, 1543, 1852, 2994, 3062, 3076, 3115, 3146, 3149, 3211, 3774
Zero-point energy: 3.873 eV
Entropy at 298.15 K (vibrations below 60 cm^-1 counted as 60): 390.3 J/(mol K)
Rotational constants (GHz): 2.730, 0.965, 0.784